Effects of one substituent, computed (isolated molecules, 298.15 K, ±0.03 eV)

Bond dissociation enthalpy:

substituent  molecule          product                   bond dissociation enthalpy (eV)
acetamido    CC(=O)NCC(C)CBr   C[C](CBr)CNC(C)=O + [H]   4.062
chloro       CC(CCl)CBr        C[C](CCl)CBr + [H]        4.088
H            CC(C)CBr          C[C](C)CBr + [H]          4.010
mercapto     CC(CS)CBr         C[C](CS)CBr + [H]         4.023
cyclopropyl  CC(CBr)CC1CC1     C[C](CBr)CC1CC1 + [H]     4.017
ethyl        CCCC(C)CBr        CCC[C](C)CBr + [H]        4.017
methyl       CCC(C)CBr         CC[C](C)CBr + [H]         4.016
carbamoyl    CC(CBr)CC(N)=O    C[C](CBr)CC(N)=O + [H]    4.035
methylthio   CSCC(C)CBr        CSC[C](C)CBr + [H]        4.013
phenyl       CC(CBr)Cc1ccccc1  C[C](CBr)Cc1ccccc1 + [H]  4.043
tert-butyl   CC(CBr)CC(C)(C)C  C[C](CBr)CC(C)(C)C + [H]  3.983
bromo        CC(CBr)CBr        C[C](CBr)CBr + [H]        4.019

substituent    molecule                             product                                 bond dissociation enthalpy (eV)
tert-butyl     CCCNS(=O)(=O)c1cccc(C(C)(C)C)c1      CCCN[S](=O)=O + CC(C)(C)c1c[c]ccc1      3.717
nitro          CCCNS(=O)(=O)c1cccc([N+](=O)[O-])c1  CCCN[S](=O)=O + O=[N+]([O-])c1c[c]ccc1  3.640
fluoro         CCCNS(=O)(=O)c1cccc(F)c1             CCCN[S](=O)=O + Fc1c[c]ccc1             3.660
amino          CCCNS(=O)(=O)c1cccc(N)c1             CCCN[S](=O)=O + Nc1c[c]ccc1             3.715
acetyl         CCCNS(=O)(=O)c1cccc(C(C)=O)c1        CCCN[S](=O)=O + CC(=O)c1c[c]ccc1        3.681
isopropyl      CCCNS(=O)(=O)c1cccc(C(C)C)c1         CCCN[S](=O)=O + CC(C)c1c[c]ccc1         3.714
bromo          CCCNS(=O)(=O)c1cccc(Br)c1            CCCN[S](=O)=O + Brc1c[c]ccc1            3.658
methoxy        CCCNS(=O)(=O)c1cccc(OC)c1            CCCN[S](=O)=O + COc1c[c]ccc1            3.703
dimethylamino  CCCNS(=O)(=O)c1cccc(N(C)C)c1         CCCN[S](=O)=O + CN(C)c1c[c]ccc1         3.726
ethynyl        C#Cc1cccc(S(=O)(=O)NCCC)c1           C#Cc1c[c]ccc1 + CCCN[S](=O)=O           3.677
methylthio     CCCNS(=O)(=O)c1cccc(SC)c1            CCCN[S](=O)=O + CSc1c[c]ccc1            3.703
methyl         CCCNS(=O)(=O)c1cccc(C)c1             CCCN[S](=O)=O + Cc1c[c]ccc1             3.699

Loss of hydrogen from the alcohol:

substituent             molecule              product                         reaction enthalpy (eV)
trifluoromethyl         COCC(O)CC(F)(F)F      COCC(=O)CC(F)(F)F + [H][H]      0.856
methylthio              COCC(O)CSC            COCC(=O)CSC + [H][H]            0.736
acetamido               COCC(O)CNC(C)=O       COCC(=O)CNC(C)=O + [H][H]       0.787
mercapto                COCC(O)CS             COCC(=O)CS + [H][H]             0.790
fluoro                  COCC(O)CF             COCC(=O)CF + [H][H]             0.893
phenyl                  COCC(O)Cc1ccccc1      COCC(=O)Cc1ccccc1 + [H][H]      0.759
formyl                  COCC(O)CC=O           COCC(=O)CC=O + [H][H]           0.805
methylsulfonyloxy       COCC(O)COS(C)(=O)=O   COCC(=O)COS(C)(=O)=O + [H][H]   0.819
methylperoxy            COCC(O)COOC           COCC(=O)COOC + [H][H]           0.810
methylsulfonyl          COCC(O)CS(C)(=O)=O    COCC(=O)CS(C)(=O)=O + [H][H]    0.839
methyl                  CCC(O)COC             CCC(=O)COC + [H][H]             0.728
dimethoxyphosphoryloxy  COCC(O)COP(=O)(OC)OC  COCC(=O)COP(=O)(OC)OC + [H][H]  0.877